Bond lengths and angles, calculated (isolated molecules, atoms numbered as in the SMILES, hydrogens last)

C#C[C@@H]1OC[C@@]([Si](C)(C)C)(S(N)(=O)=O)[C@@H]2[C@H](NC)CNCN[C@]12C

bond: length (Å)
- C1#C2: 1.205
- C2-C3: 1.469
- C3-O4: 1.417
- O4-C5: 1.407
- C5-C6: 1.542
- C6-Si7: 1.967
- Si7-C8: 1.866
- Si7-C9: 1.862
- Si7-C10: 1.885
- C6-S11: 1.805
- S11-N12: 1.648
- S11=O13: 1.436
- S11=O14: 1.433
- C6-C15: 1.584
- C15-C16: 1.539
- C16-N17: 1.453
- N17-C18: 1.455
- C16-C19: 1.545
- C19-N20: 1.452
- N20-C21: 1.440
- C21-N22: 1.464
- N22-C23: 1.467
- C23-C24: 1.541
- C23-C3: 1.563
- C23-C15: 1.568

angle: value (degrees)
- C1-C2-C3: 175.4
- C2-C3-O4: 106.1
- C2-C3-C23: 115.0
- O4-C3-C23: 115.2
- C3-O4-C5: 116.5
- O4-C5-C6: 110.3
- C5-C6-Si7: 105.2
- C5-C6-S11: 107.0
- C5-C6-C15: 111.2
- Si7-C6-S11: 109.4
- Si7-C6-C15: 119.9
- S11-C6-C15: 103.6
- C6-Si7-C8: 117.6
- C6-Si7-C9: 111.2

C#C[C@@H]1OC[C@@]([Si](C)(C)C)(S(N)(=O)=O)[C@H]2[C@H](NC)CNCN[C@@]12C

bond: length (Å)
- C1#C2: 1.205
- C2-C3: 1.474
- C3-O4: 1.411
- O4-C5: 1.423
- C5-C6: 1.534
- C6-Si7: 1.963
- Si7-C8: 1.869
- Si7-C9: 1.864
- Si7-C10: 1.868
- C6-S11: 1.802
- S11-N12: 1.633
- S11=O13: 1.435
- S11=O14: 1.430
- C6-C15: 1.574
- C15-C16: 1.550
- C16-N17: 1.467
- N17-C18: 1.457
- C16-C19: 1.540
- C19-N20: 1.460
- N20-C21: 1.451
- C21-N22: 1.462
- N22-C23: 1.481
- C23-C24: 1.534
- C23-C3: 1.547
- C23-C15: 1.557

angle: value (degrees)
- C1-C2-C3: 178.3
- C2-C3-O4: 111.0
- C2-C3-C23: 112.9
- O4-C3-C23: 112.3
- C3-O4-C5: 110.9
- O4-C5-C6: 112.9
- C5-C6-Si7: 105.0
- C5-C6-S11: 107.0
- C5-C6-C15: 109.9
- Si7-C6-S11: 105.0
- Si7-C6-C15: 110.0
- S11-C6-C15: 119.0
- C6-Si7-C8: 107.0
- C6-Si7-C9: 114.2

C#C[C@@H]1OC[C@@]([Si](C)(C)C)(S(N)(=O)=O)[C@H]2[C@H](NC)CNCN[C@]12C

bond: length (Å)
- C1#C2: 1.206
- C2-C3: 1.474
- C3-O4: 1.413
- O4-C5: 1.423
- C5-C6: 1.537
- C6-Si7: 1.972
- Si7-C8: 1.875
- Si7-C9: 1.880
- Si7-C10: 1.867
- C6-S11: 1.809
- S11-N12: 1.640
- S11=O13: 1.430
- S11=O14: 1.432
- C6-C15: 1.578
- C15-C16: 1.549
- C16-N17: 1.464
- N17-C18: 1.457
- C16-C19: 1.533
- C19-N20: 1.455
- N20-C21: 1.460
- C21-N22: 1.437
- N22-C23: 1.467
- C23-C24: 1.532
- C23-C3: 1.551
- C23-C15: 1.570

angle: value (degrees)
- C1-C2-C3: 179.5
- C2-C3-O4: 110.9
- C2-C3-C23: 113.4
- O4-C3-C23: 111.0
- C3-O4-C5: 110.6
- O4-C5-C6: 113.4
- C5-C6-Si7: 103.0
- C5-C6-S11: 105.8
- C5-C6-C15: 109.7
- Si7-C6-S11: 105.2
- Si7-C6-C15: 112.5
- S11-C6-C15: 119.2
- C6-Si7-C8: 107.7
- C6-Si7-C9: 107.6

C#C[C@@H]1OC[C@]([Si](C)(C)C)(S(N)(=O)=O)[C@@H]2[C@@H](NC)CNCN[C@]12C

bond: length (Å)
- C1#C2: 1.204
- C2-C3: 1.461
- C3-O4: 1.421
- O4-C5: 1.412
- C5-C6: 1.537
- C6-Si7: 1.974
- Si7-C8: 1.869
- Si7-C9: 1.869
- Si7-C10: 1.860
- C6-S11: 1.799
- S11-N12: 1.658
- S11=O13: 1.435
- S11=O14: 1.434
- C6-C15: 1.572
- C15-C16: 1.565
- C16-N17: 1.471
- N17-C18: 1.456
- C16-C19: 1.541
- C19-N20: 1.448
- N20-C21: 1.449
- C21-N22: 1.450
- N22-C23: 1.450
- C23-C24: 1.530
- C23-C3: 1.550
- C23-C15: 1.570

angle: value (degrees)
- C1-C2-C3: 177.2
- C2-C3-O4: 107.8
- C2-C3-C23: 113.2
- O4-C3-C23: 112.1
- C3-O4-C5: 109.6
- O4-C5-C6: 113.0
- C5-C6-Si7: 103.2
- C5-C6-S11: 106.8
- C5-C6-C15: 109.7
- Si7-C6-S11: 105.5
- Si7-C6-C15: 111.5
- S11-C6-C15: 118.9
- C6-Si7-C8: 106.9
- C6-Si7-C9: 110.0

CP(C)n1cnnc1Br

bond: length (Å)
- C1-P2: 1.825
- P2-C3: 1.825
- P2-N4: 1.756
- N4:C5: 1.375
- C5:N6: 1.301
- N6:N7: 1.387
- N7:C8: 1.299
- C8-Br9: 1.858
- C8:N4: 1.375

angle: value (degrees)
- C1-P2-C3: 101.1
- C1-P2-N4: 101.4
- C3-P2-N4: 101.5
- P2-N4-C5: 121.1
- P2-N4-C8: 137.1
- C5-N4-C8: 101.7
- N4-C5-N6: 112.3
- C5-N6-N7: 106.8
- N6-N7-C8: 106.5
- N7-C8-Br9: 122.6
- N7-C8-N4: 112.6
- Br9-C8-N4: 124.8

C=C(/C=C/S)[C@@H]1CO1

bond: length (Å)
- C1=C2: 1.340
- C2-C3: 1.458
- C3=C4: 1.341
- C4-S5: 1.747
- C2-C6: 1.487
- C6-C7: 1.467
- C7-O8: 1.429
- O8-C6: 1.422

angle: value (degrees)
- C1-C2-C3: 121.6
- C1-C2-C6: 120.6
- C3-C2-C6: 117.8
- C2-C3-C4: 124.1
- C3-C4-S5: 126.9
- C2-C6-C7: 121.3
- C2-C6-O8: 116.9
- C7-C6-O8: 59.3
- C6-C7-O8: 58.8
- C7-O8-C6: 61.9